# Conformers, computed (gas phase, atoms numbered as in the SMILES, hydrogens last, machine-learned potential, ±0.004 eV)

## NC(=O)[C@H]1SCNc2c1nnnc2S(=O)(=O)NCCO

| conformer | shape | relative energy (eV) |
| --- | --- | --- |
| 1 | H21-N1-C2-O3 -9°; N1-C2-C4-S5 167°; N12-C13-S14-O15 -96°; C13-S14-N17-C18 -96°; S14-N17-C18-C19 82°; hydrogen bond N7-H···O16 2.06 Å; hydrogen bond O20-H···N12 2.07 Å | 0.000 |
| 2 | H21-N1-C2-O3 -9°; N1-C2-C4-S5 166°; N12-C13-S14-O15 -150°; C13-S14-N17-C18 -62°; S14-N17-C18-C19 -152°; hydrogen bond N7-H···O15 1.99 Å | 0.070 |
| 3 | H21-N1-C2-O3 -1°; N1-C2-C4-S5 99°; N12-C13-S14-O15 -154°; C13-S14-N17-C18 -62°; S14-N17-C18-C19 -166°; hydrogen bond N7-H···O15 1.96 Å | 0.091 |
| 4 | H21-N1-C2-O3 0°; N1-C2-C4-S5 98°; N12-C13-S14-O15 -151°; C13-S14-N17-C18 79°; S14-N17-C18-C19 170°; hydrogen bond N7-H···O15 1.96 Å | 0.118 |
| 5 | H21-N1-C2-O3 -9°; N1-C2-C4-S5 168°; N12-C13-S14-O15 -74°; C13-S14-N17-C18 52°; S14-N17-C18-C19 45°; hydrogen bond N7-H···O16 1.97 Å | 0.159 |

## NC(=O)[C@H]1SCNc2ncncc21

| conformer | shape | relative energy (eV) |
| --- | --- | --- |
| 1 | H14-N1-C2-O3 11°; N1-C2-C4-S5 94° | 0.000 |
| 2 | H14-N1-C2-O3 -1°; N1-C2-C4-S5 25° | 0.015 |
| 3 | H14-N1-C2-O3 161°; N1-C2-C4-S5 -101° | 0.038 |
| 4 | H14-N1-C2-O3 179°; N1-C2-C4-S5 -47° | 0.067 |

## NC(=O)[C@H]1SCO[C@H](Nc2nnsn2)[C@H]1/C=C\n1ncnn1

| conformer | shape | relative energy (eV) |
| --- | --- | --- |
| 1 | H23-N1-C2-O3 6°; N1-C2-C4-S5 48°; O7-C8-N9-C10 73°; C8-N9-C10-N11 -161°; C8-C15-C16-C17 -149°; C2 on C4 axial; N9 on C8 equatorial; C16 on C15 equatorial | 0.000 |
| 2 | H23-N1-C2-O3 166°; N1-C2-C4-S5 25°; O7-C8-N9-C10 82°; C8-N9-C10-N11 172°; C8-C15-C16-C17 -105°; hydrogen bond N9-H···N19 2.08 Å | 0.060 |
| 3 | H23-N1-C2-O3 8°; N1-C2-C4-S5 22°; O7-C8-N9-C10 80°; C8-N9-C10-N11 -3°; C8-C15-C16-C17 -107°; hydrogen bond N9-H···N22 2.11 Å | 0.099 |
| 4 | H23-N1-C2-O3 167°; N1-C2-C4-S5 23°; O7-C8-N9-C10 80°; C8-N9-C10-N11 -4°; C8-C15-C16-C17 -105°; hydrogen bond N9-H···N19 2.09 Å | 0.103 |
| 5 | H23-N1-C2-O3 2°; N1-C2-C4-S5 -32°; O7-C8-N9-C10 73°; C8-N9-C10-N11 6°; C8-C15-C16-C17 -103°; hydrogen bond N9-H···N19 2.11 Å | 0.132 |

## NC(=O)[C@H]1SCO[C@@H](Nc2nnsn2)[C@H]1/C=C/n1ncnn1

| conformer | shape | relative energy (eV) |
| --- | --- | --- |
| 1 | H23-N1-C2-O3 9°; N1-C2-C4-S5 91°; O7-C8-N9-C10 -68°; C8-N9-C10-N11 -21°; C8-C15-C16-C17 -113°; C2 on C4 axial; N9 on C8 axial; C16 on C15 equatorial; hydrogen bond N9-H···O3 1.85 Å | 0.000 |
| 2 | H23-N1-C2-O3 4°; N1-C2-C4-S5 -14°; O7-C8-N9-C10 -67°; C8-N9-C10-N11 -24°; C8-C15-C16-C17 -123°; C2 on C4 equatorial; N9 on C8 equatorial; C16 on C15 axial | 0.010 |
| 3 | H23-N1-C2-O3 9°; N1-C2-C4-S5 92°; O7-C8-N9-C10 -69°; C8-N9-C10-N11 -20°; C8-C15-C16-C17 -112°; C2 on C4 axial; N9 on C8 axial; C16 on C15 equatorial; hydrogen bond N9-H···O3 1.85 Å | 0.033 |
| 4 | H23-N1-C2-O3 171°; N1-C2-C4-S5 95°; O7-C8-N9-C10 -67°; C8-N9-C10-N11 -21°; C8-C15-C16-C17 7°; C2 on C4 axial; N9 on C8 axial; C16 on C15 equatorial; hydrogen bond N9-H···O3 1.82 Å | 0.071 |
| 5 | H23-N1-C2-O3 8°; N1-C2-C4-S5 55°; O7-C8-N9-C10 -78°; C8-N9-C10-N11 -2°; C8-C15-C16-C17 -8°; C2 on C4 axial; N9 on C8 axial; C16 on C15 equatorial; hydrogen bond N9-H···O3 1.85 Å | 0.128 |

## NC(=O)[C@H]1c2cccnc2C[C@H]1/C=N\O

| conformer | shape | relative energy (eV) |
| --- | --- | --- |
| 1 | H16-N1-C2-O3 -161°; N1-C2-C4-C5 -162°; C11-C12-C13-N14 -133°; C13-N14-O15-H26 177°; hydrogen bond N1-H···O15 2.10 Å | 0.000 |
| 2 | H16-N1-C2-O3 -13°; N1-C2-C4-C5 144°; C11-C12-C13-N14 -171°; C13-N14-O15-H26 172° | 0.003 |
| 3 | H16-N1-C2-O3 -168°; N1-C2-C4-C5 -29°; C11-C12-C13-N14 -71°; C13-N14-O15-H26 -179° | 0.055 |

## NC(=O)[C@H]1c2cccnc2N[C@@H]1N

| conformer | shape | relative energy (eV) |
| --- | --- | --- |
| 1 | H14-N1-C2-O3 0°; N1-C2-C4-C5 -163°; N11-C12-N13-H22 70°; hydrogen bond N1-H···N13 2.18 Å | 0.000 |
| 2 | H14-N1-C2-O3 -169°; N1-C2-C4-C5 -77°; N11-C12-N13-H22 65° | 0.079 |
| 3 | H14-N1-C2-O3 174°; N1-C2-C4-C5 -11°; N11-C12-N13-H22 -179° | 0.102 |
| 4 | H14-N1-C2-O3 -165°; N1-C2-C4-C5 96°; N11-C12-N13-H22 77° | 0.130 |